## Conformers of O=C/C=C/OCB(O)O, calculated (gas phase, atoms numbered as in the SMILES, hydrogens last, ±0.4 kJ/mol)

conformer: shape, energy above the lowest (kJ/mol)
1: O1-C2-C3-C4 -180°; C3-C4-O5-C6 1°; C4-O5-C6-B7 -179°; O5-C6-B7-O8 -179°; C6-B7-O8-H15 -180°, 0.0
2: O1-C2-C3-C4 0°; C3-C4-O5-C6 0°; C4-O5-C6-B7 -180°; O5-C6-B7-O8 2°; C6-B7-O8-H15 0°, 6.6
3: O1-C2-C3-C4 180°; C3-C4-O5-C6 177°; C4-O5-C6-B7 178°; O5-C6-B7-O8 179°; C6-B7-O8-H15 180°, 8.4